Calculated forces (meV/Å, ±9) and positions (Å), distorted molecules. Atoms in the order of the SMILES, hydrogens last

**C=CC[C@@H](CC1CC1)C(=O)O**

Energy above the relaxed shape: 4487 meV

Forces:
C1 -5210 -10759 819
C2 144 -1438 -5270
C3 -1681 -1198 4005
C4 -394 2280 -1730
C5 -4445 9235 -2530
C6 -5543 -2328 -922
C7 4935 -5030 -840
C8 3714 641 -1997
C9 -3738 -131 -3953
O10 3037 536 4849
O11 1671 -1174 -1138
H12 -43 64 992
H13 4831 10336 230
H14 -63 2318 3171
H15 411 -1174 -2791
H16 97 1098 -417
H17 430 -1553 1088
H18 2134 -1550 -1646
H19 2644 -4357 5581
H20 1623 -1024 -1251
H21 -1360 -2 1275
H22 -2835 4222 1072
H23 -745 616 648
H24 90 393 323
H25 298 -20 431

Positions:
C1 2.923 2.124 -0.744
C2 2.340 1.630 0.401
C3 1.589 0.358 0.378
C4 0.004 0.391 0.592
C5 -0.719 -1.054 0.549
C6 -0.588 -1.531 -0.786
C7 -1.641 -1.116 -1.864
C8 -1.978 -2.466 -1.209
C9 -0.376 1.141 1.868
O10 0.312 1.159 2.780
O11 -1.677 1.763 1.870
H12 2.961 1.588 -1.714
H13 3.306 2.933 -0.716
H14 2.137 2.248 1.155
H15 1.775 -0.190 -0.458
H16 1.901 -0.380 1.184
H17 -0.410 1.093 -0.246
H18 -1.828 -0.624 0.922
H19 -0.461 -1.443 1.370
H20 0.349 -1.919 -0.960
H21 -1.132 -1.121 -2.882
H22 -2.143 -0.330 -1.588
H23 -1.626 -3.317 -1.835
H24 -2.802 -2.652 -0.546
H25 -1.807 2.214 2.704

**COCC[C@@H](N)SC**

Energy above the relaxed shape: 324 meV

Forces:
C1 10 8 27
O2 -5 -9 -30
C3 -25 -3 4
C4 38 -111 95
C5 -187 739 399
N6 5 -101 20
S7 722 -2236 -2167
C8 -372 708 1423
H9 -4 -2 -4
H10 0 -1 0
H11 3 0 -3
H12 16 1 -2
H13 3 -3 0
H14 -28 -2 14
H15 -1 -11 -7
H16 -45 444 -277
H17 2 5 -5
H18 0 -22 21
H19 -71 244 203
H20 -22 107 92
H21 -39 246 199

Positions:
C1 2.055 1.870 1.677
O2 0.958 1.702 0.812
C3 1.186 0.657 -0.108
C4 -0.062 0.470 -0.938
C5 -1.305 0.136 -0.125
N6 -2.446 0.095 -1.012
S7 -1.134 -1.217 1.068
C8 -0.698 -2.598 -0.283
H9 1.821 2.690 2.348
H10 2.965 2.112 1.118
H11 2.235 0.963 2.264
H12 2.033 0.907 -0.757
H13 1.428 -0.265 0.433
H14 -0.273 1.387 -1.490
H15 0.120 -0.315 -1.677
H16 -1.465 0.923 0.610
H17 -3.279 -0.179 -0.509
H18 -2.303 -0.581 -1.751
H19 -1.427 -2.600 -1.092
H20 -0.751 -3.559 0.224
H21 0.304 -2.470 -0.686